**Calculated reaction energies (isolated molecules, 298.15 K, machine-learned potential, ±0.7 kcal/mol)**

reaction: heat of reaction (kcal/mol) | ΔG (kcal/mol)
- NCN1CCC(C(=O)O)CC1 + C ⇌ CC1CCN(CN)CC1 + O=CO: 8.7 | 6.9
- NCN1CCC(C(F)(F)F)CC1 + C ⇌ CC1CCN(CN)CC1 + FC(F)F: 9.5 | 7.8
- NCN1CCC(C2CC2)CC1 + [H][H] ⇌ CCCC1CCN(CN)CC1: -35.6 | -27.9